Calculated forces (hartree/bohr, ±0.00018) and positions (bohr), distorted molecules. Atoms in the order of the SMILES, hydrogens last

# CC(=O)N[C@@H](O)C[SiH3]

Energy above the relaxed shape: 0.1624 hartree

| atom | Fx (hartree/bohr) | Fy (hartree/bohr) | Fz (hartree/bohr) | x (bohr) | y (bohr) | z (bohr) |
| --- | --- | --- | --- | --- | --- | --- |
| C1 | 0.0175 | 0.0412 | -0.1082 | -5.873 | -0.922 | 2.705 |
| C2 | -0.0278 | -0.0200 | -0.0830 | -3.556 | 0.641 | 1.559 |
| O3 | 0.0233 | -0.0777 | 0.0418 | -3.858 | 2.879 | 0.692 |
| N4 | -0.1046 | 0.2849 | -0.1159 | -1.579 | -1.158 | 0.625 |
| C5 | 0.0195 | -0.0374 | -0.0433 | 0.379 | 0.481 | -0.562 |
| O6 | 0.0038 | 0.0385 | 0.0225 | 1.052 | 2.559 | 0.848 |
| C7 | -0.0036 | 0.0626 | 0.0166 | 2.769 | -1.372 | -1.004 |
| Si8 | 0.0292 | -0.1133 | 0.1291 | 5.533 | 0.618 | -2.372 |
| H9 | 0.0333 | -0.0031 | 0.0508 | -7.472 | -0.646 | 1.117 |
| H10 | -0.0029 | -0.0342 | 0.0161 | -5.086 | -2.724 | 2.637 |
| H11 | -0.0350 | 0.0165 | 0.0719 | -5.694 | 0.199 | 4.240 |
| H12 | 0.0767 | -0.1778 | 0.1234 | -0.957 | -2.427 | 1.399 |
| H13 | -0.0089 | -0.0137 | 0.0279 | -0.132 | 1.154 | -2.552 |
| H14 | 0.0222 | -0.0516 | -0.0152 | -0.217 | 4.015 | 0.982 |
| H15 | 0.0032 | 0.0010 | 0.0072 | 3.374 | -2.081 | 0.822 |
| H16 | -0.0092 | -0.0135 | -0.0191 | 2.242 | -2.985 | -2.052 |
| H17 | 0.0027 | 0.0070 | -0.0104 | 7.437 | -1.388 | -2.835 |
| H18 | 0.0045 | 0.0057 | 0.0049 | 6.495 | 2.155 | -0.313 |
| H19 | -0.0438 | 0.0850 | -0.1171 | 4.785 | 2.012 | -4.085 |

# COC/C=C(\C1CC1)[S@@](C)=O

Energy above the relaxed shape: 0.0171 hartree

| atom | Fx (hartree/bohr) | Fy (hartree/bohr) | Fz (hartree/bohr) | x (bohr) | y (bohr) | z (bohr) |
| --- | --- | --- | --- | --- | --- | --- |
| C1 | -0.0128 | 0.0139 | 0.0433 | 6.064 | -0.625 | -1.402 |
| O2 | 0.0483 | -0.0342 | -0.0306 | 5.453 | 2.044 | -1.111 |
| C3 | -0.0359 | 0.0236 | 0.0130 | 3.251 | 2.436 | 0.110 |
| C4 | -0.0129 | -0.0004 | -0.0147 | 0.978 | 1.713 | -1.446 |
| C5 | 0.0080 | -0.0043 | -0.0063 | -1.052 | 0.461 | -0.577 |
| C6 | -0.0015 | -0.0120 | -0.0087 | -1.402 | -0.562 | 2.016 |
| C7 | -0.0277 | -0.0033 | -0.0381 | 0.344 | -2.500 | 3.153 |
| C8 | 0.0153 | 0.0060 | 0.0164 | -2.363 | -3.235 | 2.360 |
| S9 | 0.0115 | 0.0167 | -0.0016 | -3.540 | -0.289 | -2.846 |
| C10 | 0.0437 | 0.0000 | 0.0256 | -5.928 | 1.630 | -1.346 |
| O11 | -0.0039 | -0.0059 | 0.0039 | -2.840 | 1.028 | -5.232 |
| H12 | 0.0013 | 0.0066 | -0.0270 | 6.193 | -1.444 | 0.598 |
| H13 | -0.0043 | 0.0000 | -0.0039 | 4.600 | -1.639 | -2.412 |
| H14 | 0.0080 | 0.0029 | -0.0033 | 7.836 | -0.797 | -2.362 |
| H15 | -0.0004 | 0.0104 | -0.0033 | 3.195 | 1.429 | 1.948 |
| H16 | -0.0031 | -0.0204 | 0.0103 | 3.183 | 4.558 | 0.284 |
| H17 | 0.0003 | -0.0070 | 0.0181 | 0.954 | 2.356 | -3.460 |
| H18 | -0.0080 | 0.0131 | 0.0149 | -2.145 | 0.774 | 3.294 |
| H19 | 0.0066 | 0.0028 | 0.0310 | 0.752 | -2.398 | 5.067 |
| H20 | 0.0077 | -0.0043 | -0.0031 | 1.808 | -3.151 | 1.930 |
| H21 | -0.0017 | -0.0040 | -0.0046 | -2.508 | -4.377 | 0.699 |
| H22 | 0.0042 | 0.0037 | -0.0072 | -3.699 | -3.652 | 3.875 |
| H23 | -0.0027 | -0.0027 | 0.0063 | -6.180 | 0.939 | 0.556 |
| H24 | -0.0475 | -0.0086 | -0.0302 | -7.559 | 1.512 | -2.354 |
| H25 | 0.0076 | 0.0073 | -0.0004 | -5.328 | 3.571 | -1.311 |

# CSc1ccc(N(C)C)cc1

Energy above the relaxed shape: 0.0649 hartree

| atom | Fx (hartree/bohr) | Fy (hartree/bohr) | Fz (hartree/bohr) | x (bohr) | y (bohr) | z (bohr) |
| --- | --- | --- | --- | --- | --- | --- |
| C1 | 0.0262 | -0.0903 | 0.0390 | -5.327 | 6.022 | 2.169 |
| S2 | 0.0051 | -0.0009 | -0.0044 | -4.088 | 5.866 | -0.943 |
| C3 | 0.0324 | -0.0353 | 0.0123 | -2.190 | 3.170 | -0.635 |
| C4 | -0.0163 | 0.0203 | -0.0055 | -3.010 | 0.738 | -1.358 |
| C5 | 0.0343 | -0.0340 | -0.0114 | -1.538 | -1.379 | -1.164 |
| C6 | -0.0620 | -0.0667 | -0.0259 | 1.050 | -1.135 | -0.281 |
| N7 | -0.0392 | -0.0721 | -0.0067 | 2.554 | -3.177 | -0.018 |
| C8 | 0.0157 | 0.0104 | -0.0327 | 5.196 | -2.945 | 0.310 |
| C9 | 0.0434 | 0.0636 | -0.0138 | 1.621 | -5.689 | -1.315 |
| C10 | 0.1205 | -0.0139 | 0.0425 | 1.815 | 1.171 | 0.305 |
| C11 | -0.0753 | 0.1644 | -0.0172 | 0.366 | 3.109 | 0.310 |
| H12 | -0.0091 | 0.0017 | -0.0172 | -3.807 | 6.053 | 3.649 |
| H13 | -0.0404 | 0.0617 | 0.0026 | -6.421 | 7.537 | 2.463 |
| H14 | 0.0213 | 0.0274 | -0.0175 | -6.556 | 4.281 | 2.749 |
| H15 | -0.0056 | -0.0017 | -0.0004 | -4.851 | 0.578 | -2.209 |
| H16 | 0.0014 | 0.0337 | 0.0171 | -2.114 | -3.266 | -2.025 |
| H17 | 0.0009 | -0.0115 | -0.0025 | 6.059 | -4.774 | 0.452 |
| H18 | 0.0034 | -0.0043 | 0.0317 | 5.960 | -2.019 | -1.499 |
| H19 | 0.0024 | 0.0126 | -0.0031 | 5.678 | -2.042 | 2.081 |
| H20 | 0.0025 | -0.0101 | 0.0090 | 3.061 | -7.070 | -0.996 |
| H21 | -0.0062 | -0.0072 | 0.0040 | 1.720 | -5.225 | -3.348 |
| H22 | -0.0120 | -0.0029 | 0.0136 | -0.240 | -6.268 | -0.861 |
| H23 | -0.0249 | -0.0058 | -0.0122 | 3.803 | 1.471 | 1.033 |
| H24 | -0.0185 | -0.0390 | -0.0015 | 1.252 | 5.094 | 0.697 |

# Nc1ccc(CO[SiH2]B(O)O)cc1

Energy above the relaxed shape: 0.0702 hartree

| atom | Fx (hartree/bohr) | Fy (hartree/bohr) | Fz (hartree/bohr) | x (bohr) | y (bohr) | z (bohr) |
| --- | --- | --- | --- | --- | --- | --- |
| N1 | 0.0715 | 0.0100 | -0.0769 | 2.560 | 6.487 | 0.123 |
| C2 | -0.0386 | 0.0172 | -0.0106 | 1.175 | 4.367 | -0.302 |
| C3 | 0.0286 | -0.0254 | -0.0202 | 0.825 | 3.440 | -2.758 |
| C4 | -0.0077 | 0.0035 | -0.0070 | -0.726 | 1.309 | -3.085 |
| C5 | 0.0343 | 0.0397 | 0.0261 | -2.323 | 0.394 | -1.170 |
| C6 | 0.0216 | -0.0460 | -0.0479 | -3.945 | -1.756 | -1.503 |
| O7 | 0.0118 | -0.0063 | 0.0372 | -2.575 | -4.167 | -1.747 |
| Si8 | -0.0317 | 0.1030 | -0.0179 | -1.183 | -5.453 | 0.994 |
| B9 | 0.0760 | 0.0189 | 0.0146 | 2.236 | -3.876 | 1.514 |
| O10 | 0.0028 | 0.0305 | -0.0365 | 3.786 | -5.122 | 3.378 |
| O11 | -0.0538 | -0.0445 | 0.0222 | 3.569 | -1.784 | 0.232 |
| C12 | -0.0221 | -0.0154 | 0.0203 | -2.112 | 1.600 | 1.220 |
| C13 | -0.0161 | -0.0408 | 0.0210 | -0.496 | 3.664 | 1.573 |
| H14 | 0.0106 | 0.0026 | 0.0261 | 3.130 | 6.734 | 1.864 |
| H15 | -0.0438 | 0.0119 | 0.0456 | 4.183 | 6.419 | -1.215 |
| H16 | -0.0249 | -0.0071 | 0.0298 | 2.152 | 4.034 | -4.382 |
| H17 | 0.0007 | 0.0080 | 0.0021 | -0.776 | 0.286 | -4.877 |
| H18 | -0.0387 | -0.0020 | 0.0485 | -5.176 | -1.962 | -0.049 |
| H19 | -0.0006 | 0.0030 | -0.0072 | -5.063 | -1.664 | -3.210 |
| H20 | 0.0036 | -0.0684 | -0.0098 | -0.968 | -7.930 | 0.614 |
| H21 | 0.0081 | -0.0076 | -0.0132 | -2.853 | -4.747 | 3.263 |
| H22 | -0.0337 | -0.0102 | 0.0029 | 5.548 | -4.429 | 3.279 |
| H23 | 0.0135 | 0.0000 | 0.0003 | 2.228 | -0.950 | -0.729 |
| H24 | 0.0227 | 0.0187 | -0.0426 | -3.258 | 0.826 | 2.982 |
| H25 | 0.0059 | 0.0067 | -0.0070 | -0.437 | 4.378 | 3.501 |